Computed acidities of FC(F)(F)c1cc2cccc(Cl)c2[nH]1 (isolated molecules, 298.15 K, ±2 kJ/mol)

| ion formed | atom | deprotonation enthalpy (kJ/mol) |
| --- | --- | --- |
| FC(F)(F)c1cc2cccc(Cl)c2[n-]1 | N | 1392 |